Bond strengths, calculated (gas phase, 298.15 K, some bonds left out, from a machine-learned potential, ±2 kJ/mol)

**C=CCC(=O)OCOC**

bond  radicals formed          bond dissociation enthalpy (kJ/mol)
C-H   [CH]=CCC(=O)OCOC + [H]   468
C-H   C=[C]CC(=O)OCOC + [H]    459
C-H   C=CCC(=O)O[CH]OC + [H]   411
C-H   [CH2]OCOC(=O)CC=C + [H]  408
C-C   [CH]=C + [CH2]C(=O)OCOC  405
C-O   C=CC[C]=O + COC[O]       404
C-O   C=CCC([O])=O + [CH2]OC   376
C-O   [CH2]OC(=O)CC=C + C[O]   372
C-O   C=CCC(=O)OC[O] + [CH3]   346
C-H   C=C[CH]C(=O)OCOC + [H]   340
C-C   [CH2]C=C + COCO[C]=O     323

**CS(=O)CCO[N+](=O)[O-]**

bond  radicals formed                   bond dissociation enthalpy (kJ/mol)
C-H   [CH2]S(=O)CCO[N+](=O)[O-] + [H]   424
C-H   CS(=O)[CH]CO[N+](=O)[O-] + [H]    414
C-C   [CH2]S(C)=O + [CH2]O[N+](=O)[O-]  373
C-O   [CH2]CS(C)=O + [O][N+](=O)[O-]    337
C-S   [CH3] + O=[S]CCO[N+](=O)[O-]      230
C-S   C[S]=O + [CH2]CO[N+](=O)[O-]      225
N-O   CS(=O)CC[O] + O=[N+][O-]          169

**CC(=O)C=CP**

bond  radicals formed       bond dissociation enthalpy (kJ/mol)
C-H   CC(=O)[C]=CP + [H]    451
C-H   CC(=O)C=[C]P + [H]    437
C-H   [CH2]C(=O)C=CP + [H]  404
C-C   C[C]=O + [CH]=CP      397
C-C   [CH3] + O=[C]C=CP     356
C-P   [CH]=CC(C)=O + [PH2]  343
P-H   CC(=O)C=C[PH] + [H]   321

**N=C(CCO)CC(F)F**

bond  radicals formed            bond dissociation enthalpy (kJ/mol)
C-F   N=C(C[CH]F)CCO + [F]       500
O-H   N=C(CC[O])CC(F)F + [H]     446
C-H   N=C(CCO)C[C](F)F + [H]     421
C-O   [CH2]CC(=N)CC(F)F + [OH]   402
C-H   N=C(C[CH]O)CC(F)F + [H]    397
C-H   N=C([CH]C(F)F)CCO + [H]    395
N-H   [N]=C(CCO)CC(F)F + [H]     387
C-C   N=[C]CC(F)F + [CH2]CO      380
C-H   N=C([CH]CO)CC(F)F + [H]    378
C-C   N=[C]CCO + [CH2]C(F)F      371
C-C   [CH2]C(=N)CCO + F[CH]F     353
C-C   [CH2]C(=N)CC(F)F + [CH2]O  328

**CC(=O)C(F)Cl**

bond  radicals formed         bond dissociation enthalpy (kJ/mol)
C-F   CC(=O)[CH]Cl + [F]      422
C-H   [CH2]C(=O)C(F)Cl + [H]  402
C-H   CC(=O)[C](F)Cl + [H]    381
C-C   [CH3] + O=[C]C(F)Cl     370
C-C   C[C]=O + F[CH]Cl        337
C-Cl  CC(=O)[CH]F + [Cl]      310

**N#CC1CCC(Cl)N1**

bond  radicals formed          bond dissociation enthalpy (kJ/mol)
C-C   [C]#N + ClC1CC[CH]N1     463
N-H   N#CC1CCC(Cl)[N]1 + [H]   421
C-H   N#CC1[CH]CC(Cl)N1 + [H]  415
C-H   N#CC1C[CH]C(Cl)N1 + [H]  407
C-H   N#CC1CC[C](Cl)N1 + [H]   398
C-H   N#C[C]1CCC(Cl)N1 + [H]   343
C-Cl  N#CC1CC[CH]N1 + [Cl]     341

**OB(O)CCC(S)Br**

bond  radicals formed           bond dissociation enthalpy (kJ/mol)
B-O   [OH] + O[B]CCC(S)Br       623
O-H   [O]B(O)CCC(S)Br + [H]     477
C-B   O[B]O + [CH2]CC(S)Br      434
C-H   OB(O)C[CH]C(S)Br + [H]    403
C-H   OB(O)[CH]CC(S)Br + [H]    398
C-H   OB(O)CC[C](S)Br + [H]     389
S-H   OB(O)CCC([S])Br + [H]     364
C-C   [CH2]B(O)O + [CH2]C(S)Br  350
C-C   [CH2]CB(O)O + S[CH]Br     348
C-S   OB(O)CC[CH]Br + [SH]      300
C-Br  OB(O)CC[CH]S + [Br]       264

**NNC(=S)NC(F)(F)F**

bond  radicals formed             bond dissociation enthalpy (kJ/mol)
C-F   NNC(=S)N[C](F)F + [F]       518
N-H   NNC(=S)[N]C(F)(F)F + [H]    398
C-N   NN[C]=S + [NH]C(F)(F)F      379
C-N   [NH]C(=S)NN + F[C](F)F      375
N-H   [NH]NC(=S)NC(F)(F)F + [H]   347
N-H   N[N]C(=S)NC(F)(F)F + [H]    327
C-N   [NH]N + FC(F)(F)N[C]=S      322
N-N   [NH2] + [NH]C(=S)NC(F)(F)F  263